## Bonds broken and formed, computed (isolated molecules, 298.15 K, bond dissociation enthalpies in kcal/mol, from a machine-learned potential, ±0.5 kcal/mol)

CC(CN(C)C)N(C)C + BrBr → CN(C)CC(Br)N(C)C + CBr; broken C-C in CC(CN(C)C)N(C)C 78.6, Br-Br in BrBr 46.0; formed C-Br in CN(C)CC(Br)N(C)C 68.3, C-Br in CBr 70.2; ΔH 124.6 - 138.5 = -13.9 kcal/mol